## Calculated acidities (gas phase, 298.15 K, machine-learned potential, ±0.02 eV)

### NCc1coc(O)n1

ion formed	atom	deprotonation enthalpy (eV)
NCc1coc([O-])n1	O	14.360
[NH-]Cc1coc(O)n1	N	17.047

### NCc1coc(S)n1

ion formed	atom	deprotonation enthalpy (eV)
NCc1coc([S-])n1	S	14.254
[NH-]Cc1coc(S)n1	N	16.987

### NCc1nc(Br)co1

ion formed	atom	deprotonation enthalpy (eV)
[NH-]Cc1nc(Br)co1	N	16.654

### NCc1nc(C(F)(F)F)co1

ion formed	atom	deprotonation enthalpy (eV)
[NH-]Cc1nc(C(F)(F)F)co1	N	16.555

### NCc1nc(C(N)=O)co1

ion formed	atom	deprotonation enthalpy (eV)
[NH-]C(=O)c1coc(CN)n1	N	15.545
[NH-]Cc1nc(C(N)=O)co1	N	16.585

### NCc1nc(O)co1

ion formed	atom	deprotonation enthalpy (eV)
NCc1nc([O-])co1	O	15.089
[NH-]Cc1nc(O)co1	N	16.791